## Computed geometry (gas phase, Å, at the energy minimum)

### CO[C@@](C)(O)c1ccc(C)cc1, C10H14O2

26
CO[C@@](C)(O)c1ccc(C)cc1 C10H14O2
C 1.72 -2.10 1.15
O 2.20 -0.77 1.20
C 1.88 0.02 0.08
C 2.49 1.38 0.36
O 2.43 -0.54 -1.10
C 0.38 0.12 -0.13
C -0.44 0.38 0.97
C -1.81 0.51 0.81
C -2.40 0.40 -0.45
C -3.89 0.51 -0.61
C -1.58 0.15 -1.54
C -0.20 0.01 -1.39
H 0.63 -2.13 1.14
H 2.09 -2.59 2.04
H 2.10 -2.62 0.26
H 3.56 1.27 0.51
H 2.05 1.81 1.26
H 2.30 2.05 -0.48
H 3.38 -0.50 -1.00
H 0.01 0.46 1.95
H -2.43 0.71 1.68
H -4.16 0.85 -1.60
H -4.32 1.20 0.12
H -4.37 -0.46 -0.45
H -2.02 0.06 -2.52
H 0.42 -0.19 -2.25

Rotational constants (GHz): 1.932, 0.564, 0.535

### CO[C@@](C)(O)c1cccs1, C7H10O2S

20
CO[C@@](C)(O)c1cccs1 C7H10O2S
C 0.32 -0.00 2.37
O 1.23 -0.39 1.36
C 0.64 -0.81 0.15
C 1.79 -1.18 -0.76
O -0.22 -1.91 0.35
C -0.23 0.28 -0.45
C -1.51 0.19 -0.90
C -2.00 1.42 -1.42
C -1.06 2.42 -1.35
S 0.40 1.87 -0.65
H 0.92 0.24 3.24
H -0.37 -0.81 2.61
H -0.25 0.88 2.07
H 1.41 -1.53 -1.71
H 2.44 -0.32 -0.92
H 2.38 -1.97 -0.29
H 0.33 -2.64 0.62
H -2.08 -0.73 -0.85
H -2.99 1.56 -1.82
H -1.16 3.44 -1.66

Rotational constants (GHz): 1.927, 0.903, 0.849

### CO[C@@](N)(O)CC1CCC1, C7H15NO2

25
CO[C@@](N)(O)CC1CCC1 C7H15NO2
C 1.13 1.37 2.22
O 0.11 0.40 2.13
C -0.92 0.69 1.21
N -1.85 -0.39 1.41
O -1.55 1.90 1.52
C -0.39 0.85 -0.21
C 0.44 -0.32 -0.70
C 1.02 -0.24 -2.13
C 0.79 -1.76 -2.26
C -0.24 -1.64 -1.12
H 1.71 1.13 3.10
H 0.71 2.37 2.32
H 1.79 1.34 1.35
H -1.35 -1.26 1.52
H -2.47 -0.47 0.61
H -2.10 1.71 2.28
H 0.20 1.77 -0.26
H -1.25 1.00 -0.87
H 1.24 -0.54 0.01
H 0.35 0.31 -2.79
H 2.04 0.14 -2.25
H 1.67 -2.32 -1.94
H 0.46 -2.15 -3.22
H -0.30 -2.45 -0.40
H -1.24 -1.45 -1.52

Rotational constants (GHz): 2.322, 0.808, 0.736

### CO[C@@](N)(O)CCC(=O)O, C5H11NO4

21
CO[C@@](N)(O)CCC(=O)O C5H11NO4
C 1.24 0.77 -2.05
O 0.99 0.41 -0.70
C -0.20 0.95 -0.15
N -0.19 2.39 -0.07
O -1.31 0.65 -0.93
C -0.27 0.38 1.27
C 0.18 -1.06 1.45
C -0.69 -2.11 0.82
O -1.57 -1.92 0.00
O -0.39 -3.34 1.25
H 1.43 1.85 -2.14
H 0.41 0.50 -2.69
H 2.13 0.24 -2.35
H 0.74 2.73 0.13
H -0.51 2.78 -0.94
H -1.54 -0.28 -0.75
H -1.28 0.53 1.63
H 0.38 1.00 1.89
H 0.24 -1.31 2.51
H 1.18 -1.21 1.04
H -0.97 -3.95 0.77

Rotational constants (GHz): 2.347, 0.813, 0.785